Calculated positions (pm), molecules relaxed and distorted. Atoms in the order of the SMILES, hydrogens last

## N#CCCOC(=O)/C=C/B(O)O

Relaxed:
atom,x (pm),y (pm),z (pm)
N1,-162.9,298.6,-266.8
C2,-133.2,304.2,-155.2
C3,-97.1,310.5,-13.7
C4,-167.5,203.1,68.1
O5,-134.1,72.0,22.2
C6,-13.0,26.7,60.6
O7,63.4,90.7,128.5
C8,10.9,-109.7,8.3
C9,125.7,-173.7,33.8
B10,154.3,-317.7,-20.2
O11,56.7,-381.5,-89.5
O12,273.2,-381.8,-0.6
H13,10.7,299.8,-3.5
H14,-124.7,408.5,25.1
H15,-139.3,213.4,172.7
H16,-275.2,210.1,57.2
H17,-67.7,-154.4,-50.9
H18,198.4,-119.9,94.0
H19,84.3,-468.6,-118.8
H20,337.0,-330.2,48.8

24 zJ higher:
atom,x (pm),y (pm),z (pm)
N1,-162.9,298.6,-266.8
C2,-133.2,304.2,-155.2
C3,-97.1,310.5,-13.7
C4,-167.5,203.1,68.1
O5,-134.1,72.0,22.2
C6,-13.0,26.7,60.6
O7,63.4,90.7,128.5
C8,10.9,-109.7,8.3
C9,125.7,-173.7,33.8
B10,154.3,-317.7,-20.2
O11,56.7,-381.5,-89.5
O12,273.2,-381.8,-0.6
H13,10.7,299.8,-3.5
H14,-124.7,408.5,25.1
H15,-141.6,212.5,164.3
H16,-275.2,210.1,57.2
H17,-67.7,-154.4,-50.9
H18,198.4,-119.9,94.0
H19,84.3,-468.6,-118.8
H20,337.0,-330.2,48.8

## C1=CNCC1

Relaxed:
atom,x (pm),y (pm),z (pm)
C1,72.8,-104.8,-1.8
C2,-49.8,-112.5,-54.7
N3,-112.8,12.9,-63.9
C4,-38.7,100.6,28.2
C5,102.2,39.8,30.0
H6,143.2,-186.0,5.1
H7,-99.2,-199.5,-95.0
H8,-212.3,10.6,-47.8
H9,-81.8,95.6,128.8
H10,-40.8,203.8,-6.1
H11,152.2,55.2,125.4
H12,164.7,84.2,-48.0

119 zJ higher:
atom,x (pm),y (pm),z (pm)
C1,73.9,-106.8,0.7
C2,-53.3,-107.5,-57.8
N3,-114.4,20.2,-65.6
C4,-41.0,101.2,22.8
C5,103.3,38.4,32.1
H6,139.2,-180.2,-2.5
H7,-104.4,-199.1,-94.8
H8,-209.3,10.9,-44.7
H9,-82.4,95.4,131.9
H10,-37.8,205.8,-6.9
H11,148.6,52.6,120.4
H12,171.3,82.1,-48.5